# Computed tautomeric equilibria (isolated molecules, 298.15 K, from a machine-learned potential, ±1.9 kJ/mol)

tautomer A: tautomer B | ΔH (A to B) (kJ/mol) | ΔG (A to B) (kJ/mol) | B at equilibrium (%)
N#CCN=NC1=NNNO1: N#CCNNc1nnno1 | -181 | -180 | >99
N#CCNN=c1[nH]nno1: N#CCNNc1nnno1 | -37 | -37 | >99
N#CCNN=c1nn[nH]o1: N#CCNNc1nnno1 | -106 | -107 | >99